## (SiC)24 clusters by shape (machine-learned potential, ±1.7 kJ/mol), computed

| shape | neighbours per atom | length × width × height (Å) | energy above the lowest of the shapes tried (kJ/mol) |
| --- | --- | --- | --- |
| irregular | 3.4 | 8.3 × 8.2 × 4.4 | 0 |
| stack of 8 rings of 6 atoms | 3.8 | 13.1 × 4.0 × 3.5 | 611 |
| stack of 6 rings of 8 atoms | 3.7 | 9.5 × 4.8 × 4.8 | 826 |
| stack of 4 rings of 12 atoms | 3.5 | 7.2 × 7.2 × 5.7 | 1457 |

Lowest (Å):
Si (0.15, 0.03, 0.66); C (-0.10, -0.54, 2.45); Si (0.18, -1.25, 4.11); C (-0.69, -0.79, 5.64); Si (0.19, -0.81, 7.24); C (0.01, 0.08, 8.85); C (-0.16, 1.88, 0.89); Si (-0.15, 1.34, 2.72); C (-1.28, 1.88, 3.99); Si (-0.89, 0.97, 5.45); C (0.02, 1.91, 6.66); Si (0.10, 1.90, 8.53); Si (-0.00, 3.73, 0.99); C (0.03, 4.21, 2.81); Si (-0.96, 3.61, 4.14); C (-1.18, 4.59, 5.58); Si (-0.05, 3.76, 6.70); C (-0.05, 3.82, 8.62); C (-0.18, 5.58, 0.65); Si (0.01, 6.05, 2.47); C (-0.09, 7.05, 4.03); Si (-0.61, 6.28, 5.58); C (-0.02, 6.75, 7.21); Si (0.18, 5.64, 8.67); C (1.98, 0.07, 0.67); Si (1.84, -0.37, 2.50); C (1.98, -1.34, 4.08); Si (2.54, -0.55, 5.59); C (1.99, -0.98, 7.24); Si (1.83, 0.15, 8.70); Si (1.81, 1.93, 0.98); C (1.83, 1.48, 2.81); Si (2.85, 2.10, 4.10); C (3.11, 1.14, 5.55); Si (2.01, 2.00, 6.68); C (2.07, 1.97, 8.61); C (1.96, 3.77, 0.85); Si (2.00, 4.34, 2.66); C (3.16, 3.83, 3.91); Si (2.82, 4.76, 5.37); C (1.94, 3.84, 6.62); Si (1.91, 3.89, 8.49); Si (1.65, 5.63, 0.59); C (1.95, 6.22, 2.36); Si (1.70, 6.96, 4.02); C (2.62, 6.53, 5.53); Si (1.78, 6.57, 7.15); C (2.00, 5.72, 8.78)